# Reaction thermochemistry, computed (gas phase, 298.15 K, ±3 kJ/mol)

| reaction | type | ΔH (kJ/mol) | ΔG (kJ/mol) | log10 K |
| --- | --- | --- | --- | --- |
| CCC1CC(N)OC1=O + chlorine (ClCl) → CCC1(Cl)CC(N)OC1=O + hydrogen chloride (Cl) | chlorination of a saturated carbon | -122 | -118 | 20.7 |
| CCC1CC(N)OC1=O + methane (C) → ethane (CC) + CC1CC(N)OC1=O | exchange of groups with methane | 12 | 8 | -1.4 |
| CCC1CC(N)OC1=O + chlorine (ClCl) → CCC1CC(N)(Cl)OC1=O + hydrogen chloride (Cl) | chlorination of a saturated carbon | -132 | -129 | 22.6 |